Enthalpies of isomers of C8H18N2, computed (gas phase, 298.15 K, from a machine-learned potential, ±0.8 kJ/mol):

isomer: ΔH relative to the lowest isomer listed (kJ/mol)
CN(C)[C@@H]1CCC[C@H]1CN: 0.0
CN(C)[C@@H]1CCC[C@@H]1CN: 0.6